**Computed enthalpies of isomers (isolated molecules, 298.15 K, from a machine-learned potential, ±1.6 kJ/mol)**

C6H8O2:

{"isomer": "Cc1ccc(CO)o1", "relative_enthalpy_kj_per_mol": 0.0}
{"isomer": "CC=C=COC(C)=O", "relative_enthalpy_kj_per_mol": 77.7}
{"isomer": "COC(=O)[C@H]1C=CC1", "relative_enthalpy_kj_per_mol": 72.8}
{"isomer": "COC1=C[C@H]1[C@H]1CO1", "relative_enthalpy_kj_per_mol": 352.0}

C5H2BrN3:

{"isomer": "N#Cc1cnc(Br)cn1", "relative_enthalpy_kj_per_mol": 18.5}
{"isomer": "N#Cc1cnc(Br)nc1", "relative_enthalpy_kj_per_mol": 0.0}
{"isomer": "N#Cc1nccc(Br)n1", "relative_enthalpy_kj_per_mol": 5.2}